## Computed geometry (gas phase, Å, at the energy minimum)

22
C8H12OS
H -0.492 -0.946 2.322
H 0.669 1.404 1.591
O -2.015 0.945 -1.194
H -0.969 1.026 1.040
C 0.527 0.670 -0.476
S -0.677 1.459 -1.584
C 0.116 -2.965 0.335
C 0.172 -0.735 1.487
H 1.192 -0.980 1.790
H -1.290 3.721 -1.456
C -0.181 -1.542 0.233
C 0.391 -4.135 0.428
H 1.468 1.191 -0.655
H 0.623 -5.168 0.509
C -0.558 3.123 -0.919
H 1.665 -1.146 -0.804
H -0.797 3.109 0.142
C 0.626 -0.821 -0.855
C 0.076 0.711 0.998
H 0.443 3.513 -1.094
H 0.257 -1.033 -1.858
H -1.244 -1.404 0.019

Structure: C#C[C@H]1CC[C@H]([S@](C)=O)C1

36
C16H18N2
H 2.171 -1.185 0.248
C 1.226 2.271 -1.909
C 1.943 0.831 -3.932
C -1.193 -1.468 2.223
C 1.076 -2.253 1.732
H -1.392 -4.319 4.763
H 2.178 2.781 -2.079
H -2.490 1.124 1.562
N -0.220 -3.393 3.374
H -1.423 2.041 -0.817
H -2.664 0.180 0.080
H 2.959 0.971 -3.589
H 1.743 -0.130 -4.379
H 0.489 3.054 -1.712
H 1.718 1.978 0.175
H 1.771 2.968 -4.522
C -2.460 -2.659 3.875
C -0.131 -2.383 2.463
C 0.188 -0.350 0.575
H 0.548 1.878 -5.315
H -0.604 2.324 0.734
C -1.343 -3.510 4.044
C 1.244 -1.260 0.799
C 0.853 1.497 -3.144
H -0.082 0.958 -3.082
H 1.861 -2.966 1.938
H -3.220 -0.968 2.809
C -0.973 1.551 0.044
H 2.145 0.633 -0.894
N 0.145 0.688 -0.363
C 1.229 2.034 -4.492
C -0.995 -0.447 1.277
C -1.939 0.612 0.776
C 1.379 1.380 -0.685
C -2.386 -1.639 2.965
H -3.351 -2.823 4.462

Structure: c1cnc2ccc3c(c2c1)CCN3CCC1CC1

16
C3H6F2O4S
F -2.967 -0.274 1.671
C 1.736 -1.298 -0.880
O 0.119 0.886 0.410
C -1.634 -0.045 1.656
O 2.165 1.507 -0.617
S 0.859 1.103 -0.968
H -1.853 1.471 0.152
H -1.463 -0.159 -0.463
H 2.763 -0.951 -0.924
H 1.612 -2.222 -1.431
C -1.277 0.566 0.327
F -1.008 -1.239 1.790
H 1.413 -1.421 0.150
H -1.367 0.577 2.508
O 0.875 -0.348 -1.551
O 0.026 1.847 -1.831

Structure: COS(=O)(=O)OCC(F)F

22
C8H12ClN
C 0.060 1.227 -0.287
C 1.274 -1.083 1.059
H 0.321 -1.354 1.509
C 0.011 -0.180 -0.816
C -0.924 1.797 0.409
H -2.404 1.122 1.790
H -1.366 -1.888 -0.817
H 3.153 -1.368 -0.751
C -1.278 -0.863 -0.480
H 2.005 -1.849 1.312
Cl -3.579 2.061 0.024
C 2.390 -0.634 -1.005
H 0.087 -0.135 -1.908
H 1.605 -0.131 1.498
N 1.137 -1.023 -0.387
H -0.830 2.814 0.767
H 0.961 1.795 -0.480
H 2.278 -0.620 -2.088
C -2.272 -0.295 0.201
C -2.200 1.098 0.721
H 2.755 0.351 -0.678
H -3.183 -0.841 0.408

Structure: CN(C)[C@@H]1C=C[C@@H](Cl)C=C1